Conformers (calculated, gas phase, atoms numbered as in the SMILES, hydrogens last, from a machine-learned potential, ±0.1 kcal/mol):

CNC(=O)CS(C)(=O)=O:

conformer,shape,energy above the lowest (kcal/mol)
1,C1-N2-C3-O4 -2°; N2-C3-C5-S6 -55°; C3-C5-S6-C7 -57°; hydrogen bond N2-H···O8 2.11 Å,0.00
2,C1-N2-C3-O4 4°; N2-C3-C5-S6 58°; C3-C5-S6-C7 56°; hydrogen bond N2-H···O8 2.13 Å,0.05
3,C1-N2-C3-O4 4°; N2-C3-C5-S6 45°; C3-C5-S6-C7 180°; hydrogen bond N2-H···O9 2.08 Å,1.53
4,C1-N2-C3-O4 -172°; N2-C3-C5-S6 -97°; C3-C5-S6-C7 -64°,2.99
5,C1-N2-C3-O4 178°; N2-C3-C5-S6 80°; C3-C5-S6-C7 166°,7.69

COCc1cccc(CC=O)c1:

conformer,shape,energy above the lowest (kcal/mol)
1,C1-O2-C3-C4 -69°; O2-C3-C4-C5 -48°; C7-C8-C9-C10 100°; C8-C9-C10-O11 120°,0.00
2,C1-O2-C3-C4 -69°; O2-C3-C4-C5 136°; C7-C8-C9-C10 79°; C8-C9-C10-O11 -123°,0.01
3,C1-O2-C3-C4 69°; O2-C3-C4-C5 46°; C7-C8-C9-C10 -73°; C8-C9-C10-O11 123°,0.18
4,C1-O2-C3-C4 68°; O2-C3-C4-C5 -135°; C7-C8-C9-C10 98°; C8-C9-C10-O11 124°,0.19
5,C1-O2-C3-C4 -178°; O2-C3-C4-C5 -163°; C7-C8-C9-C10 -79°; C8-C9-C10-O11 123°,0.34

COc1ccc(C(=S)CNC(C)=O)cc1:

conformer,shape,energy above the lowest (kcal/mol)
1,C1-O2-C3-C4 1°; C5-C6-C7-S8 -177°; C6-C7-C9-N10 75°; C7-C9-N10-C11 -121°; C9-N10-C11-C12 -179°,0.00
2,C1-O2-C3-C4 -180°; C5-C6-C7-S8 -3°; C6-C7-C9-N10 -75°; C7-C9-N10-C11 119°; C9-N10-C11-C12 -179°,0.00
3,C1-O2-C3-C4 1°; C5-C6-C7-S8 -11°; C6-C7-C9-N10 -66°; C7-C9-N10-C11 123°; C9-N10-C11-C12 -180°,0.34
4,C1-O2-C3-C4 180°; C5-C6-C7-S8 168°; C6-C7-C9-N10 -65°; C7-C9-N10-C11 123°; C9-N10-C11-C12 179°,0.36